Conformers (calculated, gas phase, atoms numbered as in the SMILES, hydrogens last, ±0.004 eV)

C=C[C@@H]1CC[C@@H]1c1ccc(Cl)cc1

conformer,shape,relative energy (eV)
1,C1-C2-C3-C4 -129°; C5-C6-C7-C8 -158°,0.000
2,C1-C2-C3-C4 -131°; C5-C6-C7-C8 -164°,0.001
3,C1-C2-C3-C4 -129°; C5-C6-C7-C8 -14°,0.008
4,C1-C2-C3-C4 -10°; C5-C6-C7-C8 -31°,0.015
5,C1-C2-C3-C4 -11°; C5-C6-C7-C8 -25°,0.028

C=C[C@@H]1CC[C@H]1c1ccc(Cl)cc1

conformer,shape,relative energy (eV)
1,C1-C2-C3-C4 -128°; C5-C6-C7-C8 -34°,0.000
2,C1-C2-C3-C4 -134°; C5-C6-C7-C8 44°,0.004
3,C1-C2-C3-C4 -9°; C5-C6-C7-C8 -133°,0.012

C=C[C@@H]1CC[C@@H]1c1ccccc1

conformer,shape,relative energy (eV)
1,C1-C2-C3-C4 -128°; C5-C6-C7-C8 -159°,0.000
2,C1-C2-C3-C4 -128°; C5-C6-C7-C8 -14°,0.005
3,C1-C2-C3-C4 -10°; C5-C6-C7-C8 -173°,0.025
4,C1-C2-C3-C4 -10°; C5-C6-C7-C8 167°,0.026

C=C[C@@H]1CC[C@H]1c1ccccc1

conformer,shape,relative energy (eV)
1,C1-C2-C3-C4 -127°; C5-C6-C7-C8 -36°,0.000
2,C1-C2-C3-C4 -134°; C5-C6-C7-C8 -137°,0.000
3,C1-C2-C3-C4 56°; C5-C6-C7-C8 -30°,0.090